Tautomers, calculated (gas phase, 298.15 K, ±0.02 eV)

tautomer A	tautomer B	ΔH (A to B) (eV)	ΔG (A to B) (eV)
C=C(O)OC1CCN(Cl)C1	CC(=O)OC1CCN(Cl)C1	-1.127	-1.160